# Proton affinities of C=CC(SC=CF)c1ccco1, computed (gas phase, 298.15 K, from a machine-learned potential, ±0.02 eV)

ion formed: atom | proton affinity (eV)
- C=CC([SH+]C=CF)c1ccco1: S | 8.753